Relaxed molecules, calculated positions (Å). Atoms in the order of the SMILES, hydrogens last

Nc1ccc(C(=S)CC(=O)O)cc1

atom x y z
N1 0.55 2.43 -2.94
C2 0.22 1.71 -1.80
C3 0.11 0.31 -1.85
C4 -0.26 -0.40 -0.72
C5 -0.53 0.25 0.50
C6 -0.92 -0.49 1.70
S7 -1.41 0.21 3.09
C8 -0.87 -2.01 1.61
C9 0.52 -2.56 1.38
O10 0.81 -3.36 0.54
O11 1.40 -2.06 2.26
C12 -0.42 1.65 0.53
C13 -0.05 2.36 -0.59
H14 0.92 3.35 -2.78
H15 1.03 1.92 -3.66
H16 0.30 -0.21 -2.77
H17 -0.33 -1.47 -0.80
H18 -1.23 -2.41 2.55
H19 -1.50 -2.37 0.80
H20 2.25 -2.46 2.05
H21 -0.62 2.17 1.45
H22 0.04 3.44 -0.55

Double bonds: C6=S7, C9=O10
Aromatic bonds: C2:C3, C2:C13, C3:C4, C4:C5, C5:C12, C12:C13

Angles: N1–C2–C3 120°, N1–C2–C13 121°, C3–C2–C13 119°, C2–C3–C4 120°, C3–C4–C5 121°, C4–C5–C6 122°, C4–C5–C12 118°, C6–C5–C12 121°, C5–C6–S7 124°, C5–C6–C8 117°, S7–C6–C8 119°, C6–C8–C9 114°, C8–C9–O10 125°, C8–C9–O11 112°, O10–C9–O11 123°, C5–C12–C13 121°, C2–C13–C12 121°

COc1ccc(C[C@H](Br)CC=O)cc1

atom x y z
C1 1.16 -1.06 4.20
O2 1.64 -1.37 2.90
C3 1.17 -0.61 1.88
C4 0.27 0.45 2.03
C5 -0.15 1.16 0.90
C6 0.30 0.83 -0.37
C7 -0.18 1.57 -1.59
C8 -1.52 1.08 -2.16
Br9 -3.01 1.74 -1.06
C10 -1.66 -0.43 -2.25
C11 -0.73 -1.06 -3.25
O12 0.01 -0.45 -3.99
C13 1.21 -0.22 -0.50
C14 1.64 -0.94 0.61
H15 0.08 -1.17 4.25
H16 1.63 -1.77 4.87
H17 1.44 -0.05 4.49
H18 -0.10 0.73 3.00
H19 -0.84 1.98 1.03
H20 0.55 1.44 -2.40
H21 -0.26 2.63 -1.40
H22 -1.69 1.54 -3.12
H23 -2.67 -0.70 -2.55
H24 -1.49 -0.90 -1.28
H25 -0.76 -2.16 -3.29
H26 1.60 -0.48 -1.47
H27 2.35 -1.75 0.51

Double bond: C11=O12
Aromatic bonds: C3:C4, C3:C14, C4:C5, C5:C6, C6:C13, C13:C14

Angles: C1–O2–C3 117°, O2–C3–C4 125°, O2–C3–C14 116°, C4–C3–C14 120°, C3–C4–C5 119°, C4–C5–C6 121°, C5–C6–C7 121°, C5–C6–C13 118°, C7–C6–C13 120°, C6–C7–C8 115°, C7–C8–Br9 110°, C7–C8–C10 115°, Br9–C8–C10 107°, C8–C10–C11 114°, C10–C11–O12 125°, C6–C13–C14 121°, C3–C14–C13 120°

C=C[C@H](N/C=C\N)c1ccccc1

atom x y z
C1 0.74 0.51 -3.03
C2 -0.03 0.20 -1.99
C3 0.49 0.04 -0.59
N4 0.13 -1.28 -0.08
C5 0.74 -2.38 -0.71
C6 0.78 -3.59 -0.15
N7 0.27 -3.82 1.15
C8 -0.09 1.10 0.31
C9 -1.42 1.02 0.74
C10 -1.96 2.01 1.55
C11 -1.18 3.10 1.94
C12 0.14 3.19 1.52
C13 0.68 2.19 0.71
H14 1.81 0.64 -2.92
H15 0.33 0.64 -4.02
H16 -1.09 0.06 -2.11
H17 1.58 0.18 -0.62
H18 0.27 -1.32 0.93
H19 1.13 -2.21 -1.70
H20 1.27 -4.41 -0.65
H21 -0.62 -3.36 1.30
H22 0.17 -4.80 1.36
H23 -2.02 0.18 0.43
H24 -2.99 1.94 1.87
H25 -1.60 3.87 2.58
H26 0.75 4.02 1.83
H27 1.71 2.26 0.38

Double bonds: C1=C2, C5=C6
Aromatic bonds: C8:C9, C8:C13, C9:C10, C10:C11, C11:C12, C12:C13

Angles: C1–C2–C3 124°, C2–C3–N4 110°, C2–C3–C8 110°, N4–C3–C8 109°, C3–N4–C5 116°, N4–C5–C6 122°, C5–C6–N7 121°, C3–C8–C9 121°, C3–C8–C13 121°, C9–C8–C13 119°, C8–C9–C10 121°, C9–C10–C11 120°, C10–C11–C12 120°, C11–C12–C13 120°, C8–C13–C12 121°

COCC(=O)[C@H](O)c1ccc(OC)cc1

atom x y z
C1 1.05 -3.39 0.92
O2 0.03 -2.58 1.47
C3 -1.05 -2.45 0.58
C4 -1.98 -1.38 1.09
O5 -3.18 -1.44 0.88
C6 -1.38 -0.17 1.79
O7 -2.42 0.66 2.23
C8 -0.47 0.54 0.81
C9 0.92 0.40 0.87
C10 1.73 1.02 -0.06
C11 1.18 1.79 -1.07
O12 2.06 2.36 -1.94
C13 1.52 3.17 -2.97
C14 -0.21 1.94 -1.15
C15 -1.02 1.31 -0.21
H16 1.46 -2.94 0.01
H17 1.84 -3.48 1.66
H18 0.67 -4.39 0.68
H19 -1.61 -3.39 0.48
H20 -0.71 -2.15 -0.41
H21 -0.79 -0.52 2.63
H22 -3.24 0.25 1.93
H23 1.35 -0.20 1.66
H24 2.81 0.92 -0.01
H25 0.96 4.01 -2.56
H26 0.87 2.58 -3.62
H27 2.37 3.53 -3.53
H28 -0.66 2.54 -1.92
H29 -2.09 1.45 -0.26

Double bond: C4=O5
Aromatic bonds: C8:C9, C8:C15, C9:C10, C10:C11, C11:C14, C14:C15

Angles: C1–O2–C3 111°, O2–C3–C4 109°, C3–C4–O5 121°, C3–C4–C6 119°, O5–C4–C6 120°, C4–C6–O7 109°, C4–C6–C8 108°, O7–C6–C8 112°, C6–C8–C9 122°, C6–C8–C15 120°, C9–C8–C15 119°, C8–C9–C10 121°, C9–C10–C11 121°, C10–C11–O12 116°, C10–C11–C14 120°, O12–C11–C14 124°, C11–O12–C13 117°, C11–C14–C15 119°, C8–C15–C14 121°

F/C=C/C=C/C1CCC1

atom x y z
F1 -1.68 -4.74 -1.48
C2 -1.73 -3.40 -1.38
C3 -0.80 -2.72 -0.73
C4 -0.84 -1.27 -0.62
C5 0.10 -0.55 0.01
C6 0.09 0.93 0.14
C7 1.37 1.71 -0.26
C8 1.10 2.67 0.92
C9 0.23 1.56 1.55
H10 -2.59 -2.98 -1.89
H11 0.02 -3.26 -0.27
H12 -1.67 -0.76 -1.09
H13 0.93 -1.07 0.48
H14 -0.77 1.35 -0.38
H15 2.26 1.11 -0.08
H16 1.42 2.12 -1.27
H17 1.95 3.03 1.49
H18 0.49 3.52 0.61
H19 -0.69 1.84 2.06
H20 0.82 0.92 2.20

Double bonds: C2=C3, C4=C5

Angles: F1–C2–C3 122°, C2–C3–C4 122°, C3–C4–C5 123°, C4–C5–C6 125°, C5–C6–C7 118°, C5–C6–C9 119°, C7–C6–C9 87°, C6–C7–C8 88°, C7–C8–C9 88°, C6–C9–C8 88°

CC(C)(C)[C@H]1CC[C@@H]1CF

atom x y z
C1 -0.89 1.24 1.40
C2 -1.07 0.47 0.10
C3 -1.76 1.38 -0.92
C4 -1.95 -0.75 0.36
C5 0.26 0.02 -0.50
C6 1.38 1.04 -0.82
C7 2.41 -0.04 -0.44
C8 1.29 -0.79 0.32
C9 1.28 -2.29 0.26
F10 1.27 -2.73 -1.06
H11 -0.43 0.62 2.17
H12 -1.87 1.55 1.78
H13 -0.29 2.14 1.27
H14 -2.73 1.71 -0.55
H15 -1.92 0.85 -1.86
H16 -1.16 2.26 -1.13
H17 -1.50 -1.40 1.12
H18 -2.93 -0.45 0.71
H19 -2.08 -1.34 -0.55
H20 0.05 -0.55 -1.42
H21 1.38 1.86 -0.10
H22 1.42 1.45 -1.82
H23 3.29 0.27 0.13
H24 2.73 -0.61 -1.31
H25 1.28 -0.49 1.37
H26 2.17 -2.71 0.73
H27 0.39 -2.71 0.74

Angles: C1–C2–C3 109°, C1–C2–C4 109°, C1–C2–C5 112°, C3–C2–C4 109°, C3–C2–C5 108°, C4–C2–C5 109°, C2–C5–C6 121°, C2–C5–C8 122°, C6–C5–C8 88°, C5–C6–C7 88°, C6–C7–C8 89°, C5–C8–C7 88°, C5–C8–C9 120°, C7–C8–C9 118°, C8–C9–F10 111°

CC#C/C=C/C=C\C=C\C=O

atom x y z
C1 2.21 4.19 -1.96
C2 1.19 3.16 -1.80
C3 0.35 2.30 -1.66
C4 -0.66 1.31 -1.52
C5 -0.58 0.29 -0.63
C6 -1.63 -0.69 -0.51
C7 -1.65 -1.74 0.34
C8 -0.61 -2.07 1.29
C9 -0.67 -3.13 2.12
C10 0.42 -3.40 3.06
O11 0.44 -4.33 3.83
H12 3.19 3.74 -2.10
H13 1.99 4.81 -2.83
H14 2.25 4.83 -1.09
H15 -1.53 1.39 -2.16
H16 0.29 0.23 0.01
H17 -2.48 -0.56 -1.18
H18 -2.51 -2.41 0.32
H19 0.26 -1.43 1.34
H20 -1.51 -3.81 2.12
H21 1.25 -2.67 3.02

Double bonds: C4=C5, C6=C7, C8=C9, C10=O11
Triple bond: C2#C3

Angles: C1–C2–C3 179°, C2–C3–C4 178°, C3–C4–C5 123°, C4–C5–C6 122°, C5–C6–C7 126°, C6–C7–C8 125°, C7–C8–C9 123°, C8–C9–C10 120°, C9–C10–O11 124°

C=C(S)CO/C=C/[S@](C)=O

atom x y z
C1 1.35 -2.04 1.10
C2 1.77 -0.88 0.58
S3 2.64 -0.84 -0.95
C4 1.65 0.41 1.35
O5 1.29 1.52 0.55
C6 0.02 1.56 0.08
C7 -0.94 0.65 0.26
S8 -2.53 1.01 -0.43
C9 -2.55 -0.36 -1.59
O10 -2.39 2.24 -1.24
H11 1.49 -2.98 0.59
H12 0.87 -2.06 2.07
H13 2.46 0.47 -1.16
H14 0.94 0.28 2.17
H15 2.63 0.68 1.76
H16 -0.17 2.44 -0.50
H17 -0.85 -0.27 0.83
H18 -1.70 -0.24 -2.27
H19 -2.48 -1.30 -1.05
H20 -3.49 -0.31 -2.13

Double bonds: C1=C2, C6=C7, S8=O10

Angles: C1–C2–S3 121°, C1–C2–C4 121°, S3–C2–C4 118°, C2–C4–O5 114°, C4–O5–C6 117°, O5–C6–C7 127°, C6–C7–S8 117°, C7–S8–C9 96°, C7–S8–O10 107°, C9–S8–O10 106°